## Electron affinities of radicals (calculated, isolated molecules, 298.15 K, ±0.03 eV)

radical: anion, electron affinity (eV)
CCOc1cnnc(C(=O)[N]c2c[nH]nc2C#N)n1: CCOc1cnnc(C(=O)[N-]c2c[nH]nc2C#N)n1, 3.510
CCOc1cnnc(C(=O)NC2=C[N]N=C2C#N)n1: CCOc1cnnc(C(=O)Nc2c[n-]nc2C#N)n1, 3.667